# Heats of reaction (computed, isolated molecules, 298.15 K, ±0.6 kcal/mol)

reaction: ΔH (kcal/mol); Gibbs energy of reaction (kcal/mol); log10 K
CP(C)C[SiH2]CF + ClCl -> CP(C)C(Cl)[SiH2]CF + Cl: -27.1; -26.5; 19.4
CP(C)C[SiH2]CF + ClCl -> CP(C)C[SiH2]C(F)Cl + Cl: -30.1; -29.5; 21.6
Cc1nc(CO)cs1 -> Cc1nc(C=O)cs1 + [H][H]: 16.1; 7.7; -5.6
Cc1nc(CO)cs1 + C -> CO + Cc1csc(C)n1: 4.9; 2.9; -2.2
Cc1nc(CO)cs1 + O[N+](=O)[O-] -> Cc1nc(CO)c([N+](=O)[O-])s1 + O: -24.5; -22.5; 16.5
Cc1nc(CO)cs1 + ClCl -> Cc1nc(C(O)Cl)cs1 + Cl: -33.1; -32.2; 23.6
Cc1nc(CO)cs1 + ClCl -> OCc1csc(CCl)n1 + Cl: -24.9; -23.9; 17.5
OCCSCCCl + OO -> O=S(CCO)CCCl + O: -52.1; -50.2; 36.8
OCCSCCCl + C -> CCCl + CSCCO: 2.6; 0.4; -0.3
OCCSCCCl + C -> CCSCCO + CCl: 4.3; 2.7; -2.0
OCCSCCCl -> C=CSCCO + Cl: 13.7; 3.1; -2.2
OCCSCCCl + ClCl -> OCCSCC(Cl)Cl + Cl: -26.5; -25.5; 18.7
OCCSCCCl + ClCl -> OCCSC(Cl)CCl + Cl: -27.6; -26.7; 19.5
OCCSCCCl -> O=CCSCCCl + [H][H]: 18.4; 9.3; -6.8
OCCSCCCl -> C=CSCCCl + O: 8.9; -2.7; 2.0
CCc1nc(Br)co1 + O[N+](=O)[O-] -> CCc1nc(Br)c([N+](=O)[O-])o1 + O: -20.9; -19.5; 14.3
CCc1nc(Br)co1 + C -> CC + Cc1nc(Br)co1: 2.6; 1.7; -1.2
CCc1nc(Br)co1 + Cl -> CCc1nc(Cl)co1 + Br: 1.2; 1.3; -1.0
CCc1nc(Br)co1 + ClCl -> ClCCc1nc(Br)co1 + Cl: -27.4; -27.0; 19.8
CCc1nc(Br)co1 + ClCl -> CCc1nc(Br)c(Cl)o1 + Cl: -24.8; -24.3; 17.8
CCc1nc(Br)co1 + ClCl -> CC(Cl)c1nc(Br)co1 + Cl: -27.0; -26.1; 19.1